**Tautomeric equilibria (computed, isolated molecules, 298.15 K, machine-learned potential, ±3 kJ/mol)**

tautomer A: tautomer B | ΔH (A to B) (kJ/mol) | ΔG (A to B) (kJ/mol)
COC(=O)C1=Nc2cc(=C(N)O)ccc2=N1: COC(=O)c1nc2ccc(C(N)=O)cc2[nH]1 | -159 | -158
COC(=O)C1=NC2=CC(C(=N)O)C=CC2=N1: COC(=O)c1nc2ccc(C(N)=O)cc2[nH]1 | -219 | -217
COC(=O)C1=NC2=CC(C(N)=O)C=CC2=N1: COC(=O)c1nc2ccc(C(N)=O)cc2[nH]1 | -166 | -164
COC(O)=C1N=c2ccc(C(N)=O)cc2=N1: COC(=O)c1nc2ccc(C(N)=O)cc2[nH]1 | -117 | -119